**Deprotonation enthalpies, computed (isolated molecules, 298.15 K, ±2 kJ/mol)**

C=CCNC(C#CC)C(=O)O:

ion formed: atom; deprotonation enthalpy (kJ/mol)
C=CCNC(C#CC)C(=O)[O-]: O; 1411
C=CCN[C-](C#CC)C(=O)O: C; 1475

C=CCNC(C(=O)O)[N+](=O)[O-]:

C=CCNC(C(=O)[O-])[N+](=O)[O-]: O; 1363
C=CCN[C-](C(=O)O)[N+](=O)[O-]: C; 1405

C=CCNC(NC(C)=O)C(=O)O:

C=CCNC([N-]C(C)=O)C(=O)O: N; 1422
C=CCN[C-](NC(C)=O)C(=O)O: C; 1505

C=CNC(C(=O)O)C(=O)OC:

C=CNC(C(=O)[O-])C(=O)OC: O; 1375
C=CN[C-](C(=O)O)C(=O)OC: C; 1393